Heats of reaction, computed (gas phase, 298.15 K, ±3 kJ/mol):

{"reaction": "CC(C)C(O)C(=O)OCC(=O)O + C ⇌ CCOC(=O)C(O)C(C)C + O=CO", "type": "exchange of groups with methane", "heat_of_reaction_kj_per_mol": 23.7, "delta_g_kj_per_mol": 12.9}
{"reaction": "CC(C)C(O)C(=O)OCC(=O)O ⇌ CC(C)=CC(=O)OCC(=O)O + O", "type": "loss of water", "heat_of_reaction_kj_per_mol": 32.3, "delta_g_kj_per_mol": -18.7}
{"reaction": "CC(C)C(O)C(=O)OCC(=O)O + ClCl ⇌ CC(C)C(O)C(=O)OC(Cl)C(=O)O + Cl", "type": "chlorination of a saturated carbon", "heat_of_reaction_kj_per_mol": -100.3, "delta_g_kj_per_mol": -97.8}
{"reaction": "CC(C)C(O)C(=O)OCC(=O)O + C ⇌ CC(=O)O + COC(=O)C(O)C(C)C", "type": "exchange of groups with methane", "heat_of_reaction_kj_per_mol": 5.6, "delta_g_kj_per_mol": -8.5}